**Conformers, computed (gas phase, atoms numbered as in the SMILES, hydrogens last, machine-learned potential, ±0.4 kJ/mol)**

C[P@](CS(N)(=O)=O)[C@]1(C(C)(C)C)C[C@H]2S[C@@H](F)N[C@H](Cl)[C@@]2(CN)C1:

conformer,shape,ΔE (kJ/mol)
1,C1-P2-C3-S4 110°; P2-C3-S4-N5 -51°; C3-S4-N5-H30 103°; C1-P2-C8-C9 40°; P2-C8-C9-C10 48°,0.0
2,C1-P2-C3-S4 102°; P2-C3-S4-N5 -175°; C3-S4-N5-H30 -117°; C1-P2-C8-C9 39°; P2-C8-C9-C10 168°,2.2
3,C1-P2-C3-S4 112°; P2-C3-S4-N5 -177°; C3-S4-N5-H30 -119°; C1-P2-C8-C9 38°; P2-C8-C9-C10 -70°; C13 on C14 axial; F17 on C16 axial; Cl20 on C19 equatorial; C22 on C21 axial; C24 on C21 equatorial; hydrogen bond N18-H···N23 2.11 Å,5.2
4,C1-P2-C3-S4 124°; P2-C3-S4-N5 -52°; C3-S4-N5-H30 -72°; C1-P2-C8-C9 175°; P2-C8-C9-C10 49°; C13 on C14 axial; F17 on C16 axial; Cl20 on C19 equatorial; C22 on C21 axial; C24 on C21 equatorial,7.1
5,C1-P2-C3-S4 78°; P2-C3-S4-N5 179°; C3-S4-N5-H30 115°; C1-P2-C8-C9 -99°; P2-C8-C9-C10 56°,21.0

C[P@](CS(N)(=O)=O)[C@]1(C(C)(C)C)C[C@H]2S[C@@H](F)N[C@@H](Cl)[C@@]2(CN)C1:

conformer,shape,ΔE (kJ/mol)
1,C1-P2-C3-S4 136°; P2-C3-S4-N5 94°; C3-S4-N5-H30 -79°; C1-P2-C8-C9 41°; P2-C8-C9-C10 -74°; hydrogen bond N5-H···N23 1.91 Å,0.0
2,C1-P2-C3-S4 95°; P2-C3-S4-N5 -175°; C3-S4-N5-H30 115°; C1-P2-C8-C9 51°; P2-C8-C9-C10 -52°,7.3
3,C1-P2-C3-S4 88°; P2-C3-S4-N5 62°; C3-S4-N5-H30 -62°; C1-P2-C8-C9 55°; P2-C8-C9-C10 -49°,8.8
4,C1-P2-C3-S4 89°; P2-C3-S4-N5 60°; C3-S4-N5-H30 72°; C1-P2-C8-C9 -164°; P2-C8-C9-C10 -178°,11.3
5,C1-P2-C3-S4 156°; P2-C3-S4-N5 -167°; C3-S4-N5-H30 -121°; C1-P2-C8-C9 -95°; P2-C8-C9-C10 -64°,13.7

C[P@](CS(N)(=O)=O)[C@]1(F)CCCCNC1:

conformer,shape,ΔE (kJ/mol)
1,C1-P2-C3-S4 93°; P2-C3-S4-N5 -173°; C3-S4-N5-H21 -121°; C1-P2-C8-F9 61°,0.0
2,C1-P2-C3-S4 89°; P2-C3-S4-N5 67°; C3-S4-N5-H21 127°; C1-P2-C8-F9 48°,0.3
3,C1-P2-C3-S4 149°; P2-C3-S4-N5 -56°; C3-S4-N5-H21 -72°; C1-P2-C8-F9 48°,0.6
4,C1-P2-C3-S4 -65°; P2-C3-S4-N5 42°; C3-S4-N5-H21 141°; C1-P2-C8-F9 45°,5.2
5,C1-P2-C3-S4 88°; P2-C3-S4-N5 -175°; C3-S4-N5-H21 -117°; C1-P2-C8-F9 172°,7.1

C[P@](CS(N)(=O)=O)[C@@]1(F)CCCCNC1:

conformer,shape,ΔE (kJ/mol)
1,C1-P2-C3-S4 93°; P2-C3-S4-N5 66°; C3-S4-N5-H21 -102°; C1-P2-C8-F9 61°,0.0
2,C1-P2-C3-S4 93°; P2-C3-S4-N5 66°; C3-S4-N5-H21 -100°; C1-P2-C8-F9 60°,4.3
3,C1-P2-C3-S4 92°; P2-C3-S4-N5 -174°; C3-S4-N5-H21 -121°; C1-P2-C8-F9 65°,5.0
4,C1-P2-C3-S4 93°; P2-C3-S4-N5 -174°; C3-S4-N5-H21 113°; C1-P2-C8-F9 59°,9.7
5,C1-P2-C3-S4 -52°; P2-C3-S4-N5 -75°; C3-S4-N5-H21 -137°; C1-P2-C8-F9 45°,13.3

C[P@](CS(N)(=O)=O)[C@]12CCOC[C@H]1CC[C@H](OC(=O)C1CCC1)S2:

conformer,shape,ΔE (kJ/mol)
1,C1-P2-C3-S4 130°; P2-C3-S4-N5 -56°; C3-S4-N5-H30 -133°; C1-P2-C8-C9 -55°; C15-C16-O17-C18 155°; P2 on C8 equatorial; S24 on C8 axial; C14 on C13 equatorial; P2 on C8 axial; C9 on C8 equatorial; C12 on C13 axial; O17 on C16 axial,0.0
2,C1-P2-C3-S4 -4°; P2-C3-S4-N5 178°; C3-S4-N5-H30 116°; C1-P2-C8-C9 46°; C15-C16-O17-C18 97°; P2 on C8 equatorial; S24 on C8 axial; C14 on C13 equatorial; P2 on C8 axial; C9 on C8 equatorial; C12 on C13 axial; O17 on C16 axial,7.1
3,C1-P2-C3-S4 79°; P2-C3-S4-N5 -180°; C3-S4-N5-H30 117°; C1-P2-C8-C9 -78°; C15-C16-O17-C18 84°,31.9
4,C1-P2-C3-S4 91°; P2-C3-S4-N5 67°; C3-S4-N5-H30 -100°; C1-P2-C8-C9 -74°; C15-C16-O17-C18 149°,36.7

C[P@](CS(N)(=O)=O)[C@]12CCOC[C@H]1CC[C@@H](OC(=O)C1CCC1)S2:

conformer,shape,ΔE (kJ/mol)
1,C1-P2-C3-S4 92°; P2-C3-S4-N5 60°; C3-S4-N5-H30 -60°; C1-P2-C8-C9 -65°; C15-C16-O17-C18 -86°; P2 on C8 axial; S24 on C8 equatorial; C14 on C13 axial; P2 on C8 equatorial; C9 on C8 axial; C12 on C13 equatorial; O17 on C16 axial,0.0
2,C1-P2-C3-S4 -47°; P2-C3-S4-N5 -77°; C3-S4-N5-H30 93°; C1-P2-C8-C9 -83°; C15-C16-O17-C18 -89°; P2 on C8 axial; S24 on C8 equatorial; C14 on C13 axial; P2 on C8 equatorial; C9 on C8 axial; C12 on C13 equatorial; O17 on C16 axial,12.6
3,C1-P2-C3-S4 96°; P2-C3-S4-N5 64°; C3-S4-N5-H30 -56°; C1-P2-C8-C9 57°; C15-C16-O17-C18 -156°; hydrogen bond N5-H···O19 2.24 Å,18.3
4,C1-P2-C3-S4 96°; P2-C3-S4-N5 64°; C3-S4-N5-H30 133°; C1-P2-C8-C9 -62°; C15-C16-O17-C18 -85°,19.0
5,C1-P2-C3-S4 85°; P2-C3-S4-N5 60°; C3-S4-N5-H30 -59°; C1-P2-C8-C9 -65°; C15-C16-O17-C18 -153°,19.4